Computed conformers (isolated molecules, atoms numbered as in the SMILES, hydrogens last, from a machine-learned potential, ±0.004 eV)

CC(=O)OCC(=N)S(C)(=O)=O:

conformer	shape	ΔE (eV)
1	C1-C2-O4-C5 177°; C2-O4-C5-C6 -67°; O4-C5-C6-N7 -31°; C5-C6-S8-C9 -75°; hydrogen bond N7-H···O11 2.26 Å	0.000
2	C1-C2-O4-C5 -180°; C2-O4-C5-C6 -179°; O4-C5-C6-N7 0°; C5-C6-S8-C9 180°	0.059
3	C1-C2-O4-C5 -176°; C2-O4-C5-C6 -88°; O4-C5-C6-N7 3°; C5-C6-S8-C9 -175°	0.066
4	C1-C2-O4-C5 174°; C2-O4-C5-C6 -77°; O4-C5-C6-N7 158°; C5-C6-S8-C9 -54°; hydrogen bond N7-H···O11 2.22 Å	0.082

CNC(=O)NCN:

conformer	shape	ΔE (eV)
1	C1-N2-C3-O4 -10°; N2-C3-N5-C6 170°; C3-N5-C6-N7 -65°; N5-C6-N7-H15 60°	0.000
2	C1-N2-C3-O4 -9°; N2-C3-N5-C6 23°; C3-N5-C6-N7 -75°; N5-C6-N7-H15 -64°; hydrogen bond N2-H···N7 2.13 Å	0.008
3	C1-N2-C3-O4 10°; N2-C3-N5-C6 -170°; C3-N5-C6-N7 -76°; N5-C6-N7-H15 -54°	0.022
4	C1-N2-C3-O4 11°; N2-C3-N5-C6 -26°; C3-N5-C6-N7 -60°; N5-C6-N7-H15 58°	0.083
5	C1-N2-C3-O4 -10°; N2-C3-N5-C6 169°; C3-N5-C6-N7 175°; N5-C6-N7-H15 165°	0.104